Computed positions (Å) and forces (eV/Å, ±0.009), a distorted molecule. Atoms in the order of the SMILES, hydrogens last

O=[N+]([O-])/C=C(/O)C1CC1

Energy above the relaxed shape: 0.692 eV

16
positions, forces
O -2.759 2.249 -1.276 -0.502 0.050 0.042
N -2.120 1.392 -0.672 0.940 1.032 -0.937
O -2.621 0.570 0.087 0.560 0.136 -0.213
C -0.674 1.501 -0.989 -1.861 -8.909 6.987
C 0.189 0.526 -0.416 -0.878 2.697 -1.838
O 1.494 0.679 -0.746 0.304 -0.215 0.110
C -0.033 -0.626 0.456 -0.289 0.181 -0.073
C 1.032 -0.971 1.478 0.024 -0.019 -0.016
C 0.854 -1.842 0.283 0.016 0.009 0.008
H -0.426 2.212 -1.564 1.652 5.062 -4.081
H 1.598 1.450 -1.312 0.029 -0.069 0.044
H -1.057 -0.792 0.734 0.006 -0.004 -0.003
H 0.672 -1.321 2.432 -0.008 0.018 -0.017
H 1.905 -0.340 1.505 0.010 0.012 -0.004
H 1.608 -1.792 -0.486 0.007 0.009 0.002
H 0.369 -2.798 0.407 -0.010 0.011 -0.009